Conformers, calculated (isolated molecules, atoms numbered as in the SMILES, hydrogens last, ±0.4 kJ/mol):

**OCCN[C@H]1CCC[C@H](O)C1**

{"conformer": "1", "shape": "H12-O1-C2-C3 40°; O1-C2-C3-N4 -58°; C2-C3-N4-C5 174°; C3-N4-C5-C6 163°; C8-C9-O10-H26 62°; N4 on C5 axial; O10 on C9 equatorial; hydrogen bond O1-H···N4 2.26 Å", "relative_energy_kj_per_mol": 0.00}
{"conformer": "2", "shape": "H12-O1-C2-C3 32°; O1-C2-C3-N4 -49°; C2-C3-N4-C5 -79°; C3-N4-C5-C6 -34°; C8-C9-O10-H26 59°; N4 on C5 equatorial; O10 on C9 axial; hydrogen bond O1-H···N4 2.16 Å", "relative_energy_kj_per_mol": 10.51}
{"conformer": "3", "shape": "H12-O1-C2-C3 70°; O1-C2-C3-N4 -57°; C2-C3-N4-C5 -53°; C3-N4-C5-C6 176°; C8-C9-O10-H26 -59°; N4 on C5 axial; O10 on C9 equatorial", "relative_energy_kj_per_mol": 11.74}
{"conformer": "4", "shape": "H12-O1-C2-C3 -176°; O1-C2-C3-N4 -176°; C2-C3-N4-C5 -167°; C3-N4-C5-C6 176°; C8-C9-O10-H26 58°; N4 on C5 equatorial; O10 on C9 axial", "relative_energy_kj_per_mol": 12.53}
{"conformer": "5", "shape": "H12-O1-C2-C3 65°; O1-C2-C3-N4 175°; C2-C3-N4-C5 58°; C3-N4-C5-C6 65°; C8-C9-O10-H26 60°; N4 on C5 equatorial; O10 on C9 axial", "relative_energy_kj_per_mol": 15.83}

**OCCN[C@H]1CCC[C@@H](O)C1**

{"conformer": "1", "shape": "H12-O1-C2-C3 -173°; O1-C2-C3-N4 63°; C2-C3-N4-C5 -169°; C3-N4-C5-C6 168°; C8-C9-O10-H26 64°; N4 on C5 equatorial; O10 on C9 equatorial", "relative_energy_kj_per_mol": 0.00}
{"conformer": "2", "shape": "H12-O1-C2-C3 -73°; O1-C2-C3-N4 56°; C2-C3-N4-C5 160°; C3-N4-C5-C6 59°; C8-C9-O10-H26 178°; N4 on C5 equatorial; O10 on C9 equatorial", "relative_energy_kj_per_mol": 2.46}
{"conformer": "3", "shape": "H12-O1-C2-C3 -169°; O1-C2-C3-N4 65°; C2-C3-N4-C5 -180°; C3-N4-C5-C6 63°; C8-C9-O10-H26 -56°; N4 on C5 equatorial; O10 on C9 equatorial", "relative_energy_kj_per_mol": 2.79}
{"conformer": "4", "shape": "H12-O1-C2-C3 175°; O1-C2-C3-N4 177°; C2-C3-N4-C5 -179°; C3-N4-C5-C6 164°; C8-C9-O10-H26 -57°; N4 on C5 equatorial; O10 on C9 equatorial", "relative_energy_kj_per_mol": 8.38}
{"conformer": "5", "shape": "H12-O1-C2-C3 -63°; O1-C2-C3-N4 180°; C2-C3-N4-C5 -175°; C3-N4-C5-C6 167°; C8-C9-O10-H26 -56°; N4 on C5 equatorial; O10 on C9 equatorial", "relative_energy_kj_per_mol": 8.65}